Geometry and vibrations (calculated, gas phase, Å, at the energy minimum)

C[C@H](N[C@H]1CC[C@@H](F)N1)c1ccc2cc3cnncc3nc2c1, C17H18FN5

41
C17H18FN5
C -2.3542 1.5892 2.1416
C -1.1875 1.5232 1.1647
N -1.5426 2.2641 -0.0427
C -0.4443 2.4592 -0.9631
C -0.8864 3.2545 -2.1891
C 0.3953 3.9302 -2.6597
C 1.0915 4.2528 -1.3486
F 0.6559 5.5192 -0.9195
N 0.6699 3.2571 -0.4307
C -0.8675 0.0916 0.8067
C -1.7797 -0.6387 -0.0169
C -1.5374 -1.9366 -0.3483
C -0.3624 -2.5978 0.1177
C -0.0624 -3.9193 -0.2036
C 1.1118 -4.4726 0.2915
C 1.5615 -5.8051 0.0450
N 2.6659 -6.3124 0.5090
N 3.4844 -5.5332 1.3063
C 3.1407 -4.3075 1.5756
C 1.9482 -3.6746 1.1001
N 1.6923 -2.4065 1.4273
C 0.5572 -1.8738 0.9453
C 0.2641 -0.5163 1.2677
H -2.5662 2.6260 2.4042
H -3.2486 1.1578 1.6939
H -2.1204 1.0449 3.0546
H -0.3032 1.9519 1.6546
H -1.8940 3.1760 0.2288
H -0.0922 1.4652 -1.2538
H -1.6169 4.0035 -1.8800
H -1.3501 2.6163 -2.9360
H 0.2380 4.8179 -3.2661
H 1.0144 3.2269 -3.2191
H 2.1746 4.3299 -1.4095
H 1.4116 2.7479 0.0177
H -2.6583 -0.1282 -0.3853
H -2.2278 -2.4868 -0.9743
H -0.7307 -4.4996 -0.8283
H 0.9642 -6.4675 -0.5718
H 3.8153 -3.7404 2.2046
H 0.9757 0.0116 1.8895

Frequencies (harmonic, cm-1): 16, 29, 34, 56, 74, 110, 129, 139, 148, 178, 224, 239, 245, 271, 278, 319, 381, 389, 415, 421, 423, 442, 473, 487, 490, 498, 542, 565, 576, 613, 634, 658, 671, 676, 748, 775, 777, 789, 815, 820, 829, 838, 859, 902, 902, 915, 924, 931, 946, 946, 964, 967, 974, 983, 995, 1001, 1017, 1056, 1087, 1111, 1137, 1152, 1164, 1171, 1175, 1201, 1221, 1234, 1239, 1288, 1296, 1298, 1299, 1315, 1326, 1341, 1349, 1357, 1365, 1372, 1400, 1404, 1411, 1415, 1434, 1454, 1463, 1464, 1486, 1491, 1498, 1501, 1503, 1526, 1541, 1597, 1612, 1651, 1679, 2978, 3028, 3038, 3056, 3064, 3106, 3116, 3131, 3132, 3138, 3157, 3172, 3178, 3183, 3184, 3204, 3501, 3624
Zero-point energy: 209.5 kcal/mol
Entropy at 298.15 K (vibrations below 60 cm^-1 counted as 60): 587.9 J/(mol K)
Rotational constants (GHz): 0.567, 0.107, 0.101

C[C@H](N[C@@H]1CC[C@H](F)N1)c1ccc2cc3cnncc3nc2c1, C17H18FN5

41
C17H18FN5
C -2.9280 -1.5978 0.4920
C -1.8351 -0.9206 -0.3257
N -1.3024 -1.8838 -1.2822
C -0.4039 -1.3064 -2.2771
C -1.0697 -0.3623 -3.3107
C -0.8718 -1.0478 -4.6727
C -0.5860 -2.4799 -4.2848
F -1.8406 -3.1199 -4.0391
N 0.1732 -2.3546 -3.1077
C -0.7297 -0.4189 0.5735
C 0.1291 -1.3633 1.2161
C 1.1149 -0.9507 2.0600
C 1.3136 0.4376 2.3207
C 2.3064 0.9113 3.1751
C 2.4246 2.2832 3.3594
C 3.3848 2.9215 4.2015
N 3.4880 4.2077 4.3659
N 2.6213 5.0470 3.6895
C 1.7171 4.5386 2.9042
C 1.5366 3.1378 2.6723
N 0.5740 2.7192 1.8489
C 0.4603 1.3918 1.6754
C -0.5580 0.9159 0.7992
H -3.3405 -0.9081 1.2261
H -3.7357 -1.9324 -0.1597
H -2.5257 -2.4656 1.0129
H -2.2714 -0.0423 -0.8227
H -2.0651 -2.3482 -1.7644
H 0.3854 -0.7957 -1.7249
H -2.1292 -0.2633 -3.0780
H -0.6328 0.6333 -3.2894
H -0.0025 -0.6470 -5.1903
H -1.7350 -0.9769 -5.3286
H -0.1004 -3.0979 -5.0342
H 0.3417 -3.2156 -2.6085
H -0.0133 -2.4135 1.0034
H 1.7647 -1.6671 2.5452
H 2.9704 0.2227 3.6836
H 4.0938 2.3195 4.7588
H 1.0627 5.2376 2.3989
H -1.1857 1.6549 0.3186

Frequencies (harmonic, cm-1): 18, 29, 36, 57, 74, 109, 127, 135, 145, 160, 224, 238, 245, 267, 286, 321, 380, 395, 407, 420, 440, 470, 472, 473, 494, 507, 559, 567, 617, 658, 670, 673, 690, 726, 749, 775, 779, 790, 815, 822, 829, 838, 858, 863, 903, 915, 924, 931, 945, 946, 954, 964, 965, 981, 994, 1007, 1024, 1054, 1091, 1102, 1139, 1146, 1159, 1170, 1186, 1204, 1217, 1230, 1252, 1288, 1290, 1296, 1301, 1315, 1316, 1336, 1342, 1351, 1361, 1369, 1393, 1404, 1409, 1413, 1434, 1455, 1461, 1464, 1485, 1490, 1498, 1504, 1506, 1522, 1541, 1597, 1612, 1650, 1679, 2959, 3039, 3065, 3070, 3083, 3116, 3119, 3131, 3133, 3143, 3158, 3173, 3179, 3183, 3187, 3203, 3499, 3579
Zero-point energy: 209.7 kcal/mol
Entropy at 298.15 K (vibrations below 60 cm^-1 counted as 60): 586.9 J/(mol K)
Rotational constants (GHz): 0.688, 0.102, 0.099

FCc1cc2oc(OC(F)(F)F)nc2nn1, C7H3F4N3O2

19
C7H3F4N3O2
F 1.8354 -0.6622 3.9448
C 0.6525 -1.2904 3.6044
C 0.2442 -0.8999 2.2112
C 1.0182 -0.0111 1.4520
C 0.4725 0.2132 0.2234
O 0.8918 0.9983 -0.8144
C -0.0802 0.7900 -1.7409
O 0.1600 1.4890 -2.8510
C -0.7381 1.3707 -3.8953
F -0.2739 2.1451 -4.8506
F -1.9399 1.7796 -3.5475
F -0.8080 0.1313 -4.3333
N -1.0452 0.0017 -1.4593
C -0.7187 -0.4064 -0.1606
N -1.4013 -1.2379 0.5998
N -0.8909 -1.4766 1.8101
H -0.1129 -0.9930 4.3180
H 0.8030 -2.3662 3.6660
H 1.9315 0.4248 1.8232

Frequencies (harmonic, cm-1): 28, 46, 62, 98, 113, 158, 200, 267, 290, 324, 393, 412, 420, 460, 525, 538, 599, 626, 631, 642, 719, 732, 780, 790, 799, 885, 904, 925, 987, 1028, 1047, 1080, 1144, 1164, 1216, 1237, 1262, 1287, 1288, 1314, 1381, 1407, 1418, 1470, 1508, 1591, 1678, 1692, 3079, 3134, 3242
Zero-point energy: 70.1 kcal/mol
Entropy at 298.15 K (vibrations below 60 cm^-1 counted as 60): 471.5 J/(mol K)
Rotational constants (GHz): 1.913, 0.224, 0.208